Electron affinities of radicals, calculated (gas phase, 298.15 K, ±0.5 kcal/mol)

{"radical": "CC(C)(C)[C]1CC(c2ccccc2)CCC1=O", "anion": "CC(C)(C)[C-]1CC(c2ccccc2)CCC1=O", "electron_affinity_kcal_per_mol": 41.1}
{"radical": "CC(C)(C)C1CC(c2ccccc2)C[CH]C1=O", "anion": "CC(C)(C)C1CC(c2ccccc2)C[CH-]C1=O", "electron_affinity_kcal_per_mol": 41.3}
{"radical": "CC(C)(C)[C]1CC(O)CCC1=O", "anion": "CC(C)(C)[C-]1CC(O)CCC1=O", "electron_affinity_kcal_per_mol": 42.0}
{"radical": "CC(C)(C)C1CC(O)C[CH]C1=O", "anion": "CC(C)(C)C1CC(O)C[CH-]C1=O", "electron_affinity_kcal_per_mol": 44.1}
{"radical": "CC(C)(C)C1CCC(=O)[C](Br)C1", "anion": "CC(C)(C)C1CCC(=O)[C-](Br)C1", "electron_affinity_kcal_per_mol": 46.2}
{"radical": "CC(C)(C)C1C[CH]C(=O)C(Br)C1", "anion": "CC(C)(C)C1C[CH-]C(=O)C(Br)C1", "electron_affinity_kcal_per_mol": 47.2}
{"radical": "CC(C)(C)[C]1CC([N+](=O)[O-])CCC1=O", "anion": "CC(C)(C)[C-]1CC([N+](=O)[O-])CCC1=O", "electron_affinity_kcal_per_mol": 50.5}
{"radical": "CC(C)(C)C1CC([N+](=O)[O-])C[CH]C1=O", "anion": "CC(C)(C)C1CC([N+](=O)[O-])C[CH-]C1=O", "electron_affinity_kcal_per_mol": 50.8}
{"radical": "CC(C)(C)C1CC([O])CCC1=O", "anion": "CC(C)(C)C1CC([O-])CCC1=O", "electron_affinity_kcal_per_mol": 57.1}